# Calculated reaction thermochemistry (gas phase, 298.15 K, ±0.7 kcal/mol)

reaction: type; heat of reaction (kcal/mol); Gibbs energy of reaction (kcal/mol)
CC(=O)O (acetic acid) + CC(C)CC(C)(C)N → CC(=O)NC(C)(C)CC(C)C + O (water): reverse of the hydrolysis of the C(=O)-N bond; -4.6; -3.1
CC (ethane) + CC(=O)NC(C)CC(C)C → CC(=O)NC(C)(C)CC(C)C + C (methane): reverse of the exchange of groups with methane; -2.2; -0.6
CC(=O)NC(C)(CCl)CC(C)C + Cl (hydrogen chloride) → CC(=O)NC(C)(C)CC(C)C + ClCl (chlorine): reverse of the chlorination of a saturated carbon; 29.3; 28.7
CC(=O)NC(C)C + CCC(C)C → CC(=O)NC(C)(C)CC(C)C + C (methane): reverse of the exchange of groups with methane; -2.9; 0.6
Nc1ccc(C(Br)CBr)c(Cl)c1 + Cl (hydrogen chloride) → Nc1ccc(C(Br)CBr)cc1 + ClCl (chlorine): reverse of the chlorination of the aromatic ring; 28.8; 27.9
Nc1ccc(C(N)CBr)cc1 + Br (hydrogen bromide) → Nc1ccc(C(Br)CBr)cc1 + N (ammonia): reverse of the exchange of bromine for amino; -2.9; -3.4
Nc1ccc(C(Cl)(Br)CBr)cc1 + Cl (hydrogen chloride) → Nc1ccc(C(Br)CBr)cc1 + ClCl (chlorine): reverse of the chlorination of a saturated carbon; 23.6; 22.5
NCC(Br)c1ccc(N)cc1 + Br (hydrogen bromide) → Nc1ccc(C(Br)CBr)cc1 + N (ammonia): reverse of the exchange of bromine for amino; -3.9; -4.2
COC(=O)C1CCC=CC1(C)Cl + Cl (hydrogen chloride) → COC(=O)C1CCC=CC1C + ClCl (chlorine): reverse of the chlorination of a saturated carbon; 30.6; 29.5
CC1C=CCCC1C + COC=O (methyl formate) → COC(=O)C1CCC=CC1C + C (methane): reverse of the exchange of groups with methane; -9.7; -7.7
COC(=O)C1CCCC(Br)C1C → COC(=O)C1CCC=CC1C + Br (hydrogen bromide): reverse of the addition of hydrogen bromide to the C=C bond; 16.9; 5.4
COC(=O)C1CCCCC1C → COC(=O)C1CCC=CC1C + [H][H] (hydrogen): reverse of the hydrogenation of the C=C bond; 28.6; 19.5
CN(C)c1cc(CN)c([N+](=O)[O-])cn1 + O (water) → CN(C)c1cc(CN)ccn1 + O[N+](=O)[O-] (nitric acid): reverse of the nitration of the aromatic ring with nitric acid; 30.2; 28.7
CN(C)c1nccc(CN)c1[N+](=O)[O-] + O (water) → CN(C)c1cc(CN)ccn1 + O[N+](=O)[O-] (nitric acid): reverse of the nitration of the aromatic ring with nitric acid; 24.4; 21.8
CN(C)c1cc(CN)c(Cl)cn1 + Cl (hydrogen chloride) → CN(C)c1cc(CN)ccn1 + ClCl (chlorine): reverse of the chlorination of the aromatic ring; 29.2; 28.4
CN (methylamine) + Cc1ccnc(N(C)C)c1 → CN(C)c1cc(CN)ccn1 + C (methane): reverse of the exchange of groups with methane; -3.9; -1.6
CC(CCOC(F)(Sc1nnns1)C(F)F)C1(C)CCCC1 + CCO (ethanol) → CC1(C(CCO)CCOC(F)(Sc2nnns2)C(F)F)CCCC1 + C (methane): reverse of the exchange of groups with methane; 0.1; 3.0
OCCC(CCOC(F)(Sc1nnns1)C(F)F)C1(CCl)CCCC1 + Cl (hydrogen chloride) → CC1(C(CCO)CCOC(F)(Sc2nnns2)C(F)F)CCCC1 + ClCl (chlorine): reverse of the chlorination of a saturated carbon; 26.7; 26.6
CC1(C(CCO)CCOC(F)(Sc2nnns2)C(F)F)CCCC1Cl + Cl (hydrogen chloride) → CC1(C(CCO)CCOC(F)(Sc2nnns2)C(F)F)CCCC1 + ClCl (chlorine): reverse of the chlorination of a saturated carbon; 28.4; 27.7
CC1(C)CCCC1 + OCCCCCOC(F)(Sc1nnns1)C(F)F → CC1(C(CCO)CCOC(F)(Sc2nnns2)C(F)F)CCCC1 + C (methane): reverse of the exchange of groups with methane; -3.5; 1.7
O=C(C=CCCc1ccccc1[N+](=O)[O-])CC(F)(F)F + O (water) → O=C(C=CCCc1ccccc1)CC(F)(F)F + O[N+](=O)[O-] (nitric acid): reverse of the nitration of the aromatic ring with nitric acid; 27.8; 25.9
O=C(CC(Br)CCc1ccccc1)CC(F)(F)F → O=C(C=CCCc1ccccc1)CC(F)(F)F + Br (hydrogen bromide): reverse of the addition of hydrogen bromide to the C=C bond; 17.2; 5.3
N#CC(O)(C=CCCc1ccccc1)CC(F)(F)F → O=C(C=CCCc1ccccc1)CC(F)(F)F + C#N (hydrogen cyanide): reverse of the addition of hydrogen cyanide to the carbonyl group; 7.7; -3.9
COC(O)(C=CCCc1ccccc1)CC(F)(F)F → O=C(C=CCCc1ccccc1)CC(F)(F)F + CO (methanol): reverse of the addition of methanol to the carbonyl group; 7.0; -5.8